# Conformers (calculated, gas phase, atoms numbered as in the SMILES, hydrogens last, ±0.1 kcal/mol)

## CC(=O)C[P@@H]CC(N)=O

conformer  shape                                                                                                                   ΔE (kcal/mol)
1          C1-C2-C4-P5 89°; C2-C4-P5-C6 71°; C4-P5-C6-C7 54°; P5-C6-C7-N8 -98°; C6-C7-N8-H18 174°; hydrogen bond N8-H···O3 2.07 Å  0.00
2          C1-C2-C4-P5 156°; C2-C4-P5-C6 -71°; C4-P5-C6-C7 41°; P5-C6-C7-N8 93°; C6-C7-N8-H18 -163°                                2.09
3          C1-C2-C4-P5 -162°; C2-C4-P5-C6 62°; C4-P5-C6-C7 45°; P5-C6-C7-N8 99°; C6-C7-N8-H18 -180°                                2.45
4          C1-C2-C4-P5 148°; C2-C4-P5-C6 -45°; C4-P5-C6-C7 -63°; P5-C6-C7-N8 -101°; C6-C7-N8-H18 5°                                2.63

## CC(=O)C[P@@H]CCO

conformer  shape                                                                                                                     ΔE (kcal/mol)
1          C1-C2-C4-P5 92°; C2-C4-P5-C6 105°; C4-P5-C6-C7 -70°; P5-C6-C7-O8 80°; C6-C7-O8-H19 -86°; hydrogen bond O8-H···O3 1.85 Å   0.00
2          C1-C2-C4-P5 -175°; C2-C4-P5-C6 -80°; C4-P5-C6-C7 51°; P5-C6-C7-O8 62°; C6-C7-O8-H19 -79°; hydrogen bond O8-H···O3 1.96 Å  0.83
3          C1-C2-C4-P5 82°; C2-C4-P5-C6 69°; C4-P5-C6-C7 41°; P5-C6-C7-O8 54°; C6-C7-O8-H19 176°                                     1.61
4          C1-C2-C4-P5 -91°; C2-C4-P5-C6 -54°; C4-P5-C6-C7 -178°; P5-C6-C7-O8 65°; C6-C7-O8-H19 -57°                                 1.73

## CC(=O)C[P@@H]CN

conformer  shape                                                                    ΔE (kcal/mol)
1          C1-C2-C4-P5 89°; C2-C4-P5-C6 66°; C4-P5-C6-N7 41°; P5-C6-N7-H16 -80°     0.00
2          C1-C2-C4-P5 139°; C2-C4-P5-C6 -65°; C4-P5-C6-N7 41°; P5-C6-N7-H16 178°   0.27
3          C1-C2-C4-P5 107°; C2-C4-P5-C6 -44°; C4-P5-C6-N7 -71°; P5-C6-N7-H16 -58°  0.88
4          C1-C2-C4-P5 -93°; C2-C4-P5-C6 -59°; C4-P5-C6-N7 170°; P5-C6-N7-H16 54°   1.36
5          C1-C2-C4-P5 -173°; C2-C4-P5-C6 68°; C4-P5-C6-N7 41°; P5-C6-N7-H16 -174°  1.40

## CC(=O)C[P@@H]CO

conformer  shape                                                                                                   ΔE (kcal/mol)
1          C1-C2-C4-P5 93°; C2-C4-P5-C6 63°; C4-P5-C6-O7 37°; P5-C6-O7-H16 -77°; hydrogen bond O7-H···O3 2.04 Å    0.00
2          C1-C2-C4-P5 -136°; C2-C4-P5-C6 -86°; C4-P5-C6-O7 33°; P5-C6-O7-H16 31°; hydrogen bond O7-H···O3 1.91 Å  1.49
3          C1-C2-C4-P5 100°; C2-C4-P5-C6 84°; C4-P5-C6-O7 -80°; P5-C6-O7-H16 63°; hydrogen bond O7-H···O3 1.96 Å   1.73
4          C1-C2-C4-P5 162°; C2-C4-P5-C6 81°; C4-P5-C6-O7 46°; P5-C6-O7-H16 65°                                    3.13
5          C1-C2-C4-P5 -92°; C2-C4-P5-C6 -53°; C4-P5-C6-O7 179°; P5-C6-O7-H16 58°                                  3.68